Computed bond dissociation enthalpy by substituent (isolated molecules, 298.15 K, machine-learned potential, ±1.9 kJ/mol)

substituent: molecule, product, bond dissociation enthalpy (kJ/mol)
methoxy: C#Cc1ccc(OC)o1, C#Cc1[c]cc(OC)o1 + [H], 502
hydroxy: C#Cc1ccc(O)o1, C#Cc1[c]cc(O)o1 + [H], 503
aminomethyl: C#Cc1ccc(CN)o1, C#Cc1[c]cc(CN)o1 + [H], 503
ethyl: C#Cc1ccc(CC)o1, C#Cc1[c]cc(CC)o1 + [H], 503
4-aminophenyl: C#Cc1ccc(-c2ccc(N)cc2)o1, C#Cc1[c]cc(-c2ccc(N)cc2)o1 + [H], 503
dihydroxyboryl: C#Cc1ccc(B(O)O)o1, C#Cc1[c]cc(B(O)O)o1 + [H], 504
bromo: C#Cc1ccc(Br)o1, C#Cc1[c]cc(Br)o1 + [H], 504
H: 2-ethynylfuran (C#Cc1ccco1), C#Cc1[c]cco1 + [H], 504
4-fluorophenyl: C#Cc1ccc(-c2ccc(F)cc2)o1, C#Cc1[c]cc(-c2ccc(F)cc2)o1 + [H], 504
acetyl: C#Cc1ccc(C(C)=O)o1, C#Cc1[c]cc(C(C)=O)o1 + [H], 505
formyl: C#Cc1ccc(C=O)o1, C#Cc1[c]cc(C=O)o1 + [H], 505
carboxy: C#Cc1ccc(C(=O)O)o1, C#Cc1[c]cc(C(=O)O)o1 + [H], 506
peroxycarboxy: C#Cc1ccc(C(=O)OO)o1, C#Cc1[c]cc(C(=O)OO)o1 + [H], 507